Enthalpies of homolysis (calculated, gas phase, 298.15 K, machine-learned potential, ±0.5 kcal/mol):

**O=C1OC(Cc2ccccc2)CC1F**

{"bond": "C-C", "radicals_formed": "O=C1O[CH]CC1F + benzyl radical, [CH2]c1ccccc1", "enthalpy_of_homolysis_kcal_per_mol": 79.6}
{"bond": "C-H", "radicals_formed": "O=C1OC([CH]c2ccccc2)CC1F + hydrogen atom, [H]", "enthalpy_of_homolysis_kcal_per_mol": 91.4}
{"bond": "C-H", "radicals_formed": "O=C1OC(Cc2ccccc2)C[C]1F + hydrogen atom, [H]", "enthalpy_of_homolysis_kcal_per_mol": 93.7}
{"bond": "C-H", "radicals_formed": "O=C1O[C](Cc2ccccc2)CC1F + hydrogen atom, [H]", "enthalpy_of_homolysis_kcal_per_mol": 97.3}
{"bond": "C-H", "radicals_formed": "O=C1OC(Cc2ccccc2)[CH]C1F + hydrogen atom, [H]", "enthalpy_of_homolysis_kcal_per_mol": 100.3}
{"bond": "C-F", "radicals_formed": "O=C1[CH]CC(Cc2ccccc2)O1 + fluorine atom, [F]", "enthalpy_of_homolysis_kcal_per_mol": 104.0}
{"bond": "C-C", "radicals_formed": "[CH2]C1CC(F)C(=O)O1 + phenyl radical, [c]1ccccc1", "enthalpy_of_homolysis_kcal_per_mol": 105.7}
{"bond": "C-H", "radicals_formed": "O=C1OC(Cc2[c]cccc2)CC1F + hydrogen atom, [H]", "enthalpy_of_homolysis_kcal_per_mol": 112.3}
{"bond": "C-H", "radicals_formed": "O=C1OC(Cc2c[c]ccc2)CC1F + hydrogen atom, [H]", "enthalpy_of_homolysis_kcal_per_mol": 112.8}
{"bond": "C-H", "radicals_formed": "O=C1OC(Cc2cc[c]cc2)CC1F + hydrogen atom, [H]", "enthalpy_of_homolysis_kcal_per_mol": 113.1}

**O=C1OC(Cc2ccccc2)CC1S**

{"bond": "C-S", "radicals_formed": "O=C1[CH]CC(Cc2ccccc2)O1 + sulfanyl radical, [SH]", "enthalpy_of_homolysis_kcal_per_mol": 68.6}
{"bond": "C-C", "radicals_formed": "O=C1O[CH]CC1S + benzyl radical, [CH2]c1ccccc1", "enthalpy_of_homolysis_kcal_per_mol": 79.4}
{"bond": "C-H", "radicals_formed": "O=C1OC(Cc2ccccc2)C[C]1S + hydrogen atom, [H]", "enthalpy_of_homolysis_kcal_per_mol": 84.6}
{"bond": "S-H", "radicals_formed": "O=C1OC(Cc2ccccc2)CC1[S] + hydrogen atom, [H]", "enthalpy_of_homolysis_kcal_per_mol": 88.9}
{"bond": "C-H", "radicals_formed": "O=C1OC([CH]c2ccccc2)CC1S + hydrogen atom, [H]", "enthalpy_of_homolysis_kcal_per_mol": 91.0}
{"bond": "C-H", "radicals_formed": "O=C1O[C](Cc2ccccc2)CC1S + hydrogen atom, [H]", "enthalpy_of_homolysis_kcal_per_mol": 97.1}
{"bond": "C-H", "radicals_formed": "O=C1OC(Cc2ccccc2)[CH]C1S + hydrogen atom, [H]", "enthalpy_of_homolysis_kcal_per_mol": 97.9}
{"bond": "C-C", "radicals_formed": "[CH2]C1CC(S)C(=O)O1 + phenyl radical, [c]1ccccc1", "enthalpy_of_homolysis_kcal_per_mol": 105.1}
{"bond": "C-H", "radicals_formed": "O=C1OC(Cc2[c]cccc2)CC1S + hydrogen atom, [H]", "enthalpy_of_homolysis_kcal_per_mol": 112.3}
{"bond": "C-H", "radicals_formed": "O=C1OC(Cc2c[c]ccc2)CC1S + hydrogen atom, [H]", "enthalpy_of_homolysis_kcal_per_mol": 112.7}
{"bond": "C-H", "radicals_formed": "O=C1OC(Cc2cc[c]cc2)CC1S + hydrogen atom, [H]", "enthalpy_of_homolysis_kcal_per_mol": 113.1}

**O=C1OC(Cc2ccccc2)CC1[N+](=O)[O-]**

{"bond": "C-N", "radicals_formed": "O=C1[CH]CC(Cc2ccccc2)O1 + O=[N+][O-]", "enthalpy_of_homolysis_kcal_per_mol": 51.8}
{"bond": "C-C", "radicals_formed": "O=C1O[CH]CC1[N+](=O)[O-] + benzyl radical, [CH2]c1ccccc1", "enthalpy_of_homolysis_kcal_per_mol": 80.8}
{"bond": "C-H", "radicals_formed": "O=C1OC([CH]c2ccccc2)CC1[N+](=O)[O-] + hydrogen atom, [H]", "enthalpy_of_homolysis_kcal_per_mol": 92.5}
{"bond": "C-H", "radicals_formed": "O=C1OC(Cc2ccccc2)C[C]1[N+](=O)[O-] + hydrogen atom, [H]", "enthalpy_of_homolysis_kcal_per_mol": 96.2}
{"bond": "C-H", "radicals_formed": "O=C1O[C](Cc2ccccc2)CC1[N+](=O)[O-] + hydrogen atom, [H]", "enthalpy_of_homolysis_kcal_per_mol": 98.3}
{"bond": "C-H", "radicals_formed": "O=C1OC(Cc2ccccc2)[CH]C1[N+](=O)[O-] + hydrogen atom, [H]", "enthalpy_of_homolysis_kcal_per_mol": 100.5}
{"bond": "C-C", "radicals_formed": "[CH2]C1CC([N+](=O)[O-])C(=O)O1 + phenyl radical, [c]1ccccc1", "enthalpy_of_homolysis_kcal_per_mol": 106.4}
{"bond": "C-H", "radicals_formed": "O=C1OC(Cc2[c]cccc2)CC1[N+](=O)[O-] + hydrogen atom, [H]", "enthalpy_of_homolysis_kcal_per_mol": 112.3}
{"bond": "C-H", "radicals_formed": "O=C1OC(Cc2c[c]ccc2)CC1[N+](=O)[O-] + hydrogen atom, [H]", "enthalpy_of_homolysis_kcal_per_mol": 112.9}
{"bond": "C-H", "radicals_formed": "O=C1OC(Cc2cc[c]cc2)CC1[N+](=O)[O-] + hydrogen atom, [H]", "enthalpy_of_homolysis_kcal_per_mol": 113.3}

**O=C1OC(Cl)CC1C(F)(F)F**

{"bond": "C-Cl", "radicals_formed": "O=C1O[CH]CC1C(F)(F)F + chlorine atom, [Cl]", "enthalpy_of_homolysis_kcal_per_mol": 83.2}
{"bond": "C-C", "radicals_formed": "O=C1[CH]CC(Cl)O1 + F[C](F)F", "enthalpy_of_homolysis_kcal_per_mol": 91.2}
{"bond": "C-H", "radicals_formed": "O=C1OC(Cl)C[C]1C(F)(F)F + hydrogen atom, [H]", "enthalpy_of_homolysis_kcal_per_mol": 98.3}
{"bond": "C-H", "radicals_formed": "O=C1O[C](Cl)CC1C(F)(F)F + hydrogen atom, [H]", "enthalpy_of_homolysis_kcal_per_mol": 98.4}
{"bond": "C-H", "radicals_formed": "O=C1OC(Cl)[CH]C1C(F)(F)F + hydrogen atom, [H]", "enthalpy_of_homolysis_kcal_per_mol": 101.1}
{"bond": "C-F", "radicals_formed": "O=C1OC(Cl)CC1[C](F)F + fluorine atom, [F]", "enthalpy_of_homolysis_kcal_per_mol": 126.3}

**O=C1OC(Cl)CC1Cl**

{"bond": "C-Cl", "radicals_formed": "O=C1[CH]CC(Cl)O1 + chlorine atom, [Cl]", "enthalpy_of_homolysis_kcal_per_mol": 74.9}
{"bond": "C-Cl", "radicals_formed": "O=C1O[CH]CC1Cl + chlorine atom, [Cl]", "enthalpy_of_homolysis_kcal_per_mol": 83.1}
{"bond": "C-H", "radicals_formed": "O=C1OC(Cl)C[C]1Cl + hydrogen atom, [H]", "enthalpy_of_homolysis_kcal_per_mol": 90.6}
{"bond": "C-H", "radicals_formed": "O=C1O[C](Cl)CC1Cl + hydrogen atom, [H]", "enthalpy_of_homolysis_kcal_per_mol": 98.1}
{"bond": "C-H", "radicals_formed": "O=C1OC(Cl)[CH]C1Cl + hydrogen atom, [H]", "enthalpy_of_homolysis_kcal_per_mol": 99.8}

**O=C1OC(Cl)CC1O**

{"bond": "C-Cl", "radicals_formed": "O=C1O[CH]CC1O + chlorine atom, [Cl]", "enthalpy_of_homolysis_kcal_per_mol": 83.2}
{"bond": "C-H", "radicals_formed": "O=C1OC(Cl)C[C]1O + hydrogen atom, [H]", "enthalpy_of_homolysis_kcal_per_mol": 85.2}
{"bond": "C-O", "radicals_formed": "O=C1[CH]CC(Cl)O1 + hydroxyl radical, [OH]", "enthalpy_of_homolysis_kcal_per_mol": 89.5}
{"bond": "C-H", "radicals_formed": "O=C1O[C](Cl)CC1O + hydrogen atom, [H]", "enthalpy_of_homolysis_kcal_per_mol": 98.1}
{"bond": "C-H", "radicals_formed": "O=C1OC(Cl)[CH]C1O + hydrogen atom, [H]", "enthalpy_of_homolysis_kcal_per_mol": 101.5}
{"bond": "O-H", "radicals_formed": "[O]C1CC(Cl)OC1=O + hydrogen atom, [H]", "enthalpy_of_homolysis_kcal_per_mol": 109.4}

**O=C1OC(Cl)CC1c1ccccc1**

{"bond": "C-H", "radicals_formed": "O=C1OC(Cl)C[C]1c1ccccc1 + hydrogen atom, [H]", "enthalpy_of_homolysis_kcal_per_mol": 82.2}
{"bond": "C-Cl", "radicals_formed": "O=C1O[CH]CC1c1ccccc1 + chlorine atom, [Cl]", "enthalpy_of_homolysis_kcal_per_mol": 83.7}
{"bond": "C-C", "radicals_formed": "O=C1[CH]CC(Cl)O1 + phenyl radical, [c]1ccccc1", "enthalpy_of_homolysis_kcal_per_mol": 97.5}
{"bond": "C-H", "radicals_formed": "O=C1O[C](Cl)CC1c1ccccc1 + hydrogen atom, [H]", "enthalpy_of_homolysis_kcal_per_mol": 98.0}
{"bond": "C-H", "radicals_formed": "O=C1OC(Cl)[CH]C1c1ccccc1 + hydrogen atom, [H]", "enthalpy_of_homolysis_kcal_per_mol": 99.4}
{"bond": "C-H", "radicals_formed": "O=C1OC(Cl)CC1c1[c]cccc1 + hydrogen atom, [H]", "enthalpy_of_homolysis_kcal_per_mol": 112.3}
{"bond": "C-H", "radicals_formed": "O=C1OC(Cl)CC1c1c[c]ccc1 + hydrogen atom, [H]", "enthalpy_of_homolysis_kcal_per_mol": 112.9}
{"bond": "C-H", "radicals_formed": "O=C1OC(Cl)CC1c1cc[c]cc1 + hydrogen atom, [H]", "enthalpy_of_homolysis_kcal_per_mol": 113.1}

**O=C1OC(F)CC1C(F)(F)F**

{"bond": "C-C", "radicals_formed": "O=C1[CH]CC(F)O1 + F[C](F)F", "enthalpy_of_homolysis_kcal_per_mol": 91.2}
{"bond": "C-H", "radicals_formed": "O=C1OC(F)C[C]1C(F)(F)F + hydrogen atom, [H]", "enthalpy_of_homolysis_kcal_per_mol": 98.2}
{"bond": "C-H", "radicals_formed": "O=C1OC(F)[CH]C1C(F)(F)F + hydrogen atom, [H]", "enthalpy_of_homolysis_kcal_per_mol": 102.3}
{"bond": "C-H", "radicals_formed": "O=C1O[C](F)CC1C(F)(F)F + hydrogen atom, [H]", "enthalpy_of_homolysis_kcal_per_mol": 102.7}
{"bond": "C-F", "radicals_formed": "O=C1O[CH]CC1C(F)(F)F + fluorine atom, [F]", "enthalpy_of_homolysis_kcal_per_mol": 117.6}
{"bond": "C-F", "radicals_formed": "O=C1OC(F)CC1[C](F)F + fluorine atom, [F]", "enthalpy_of_homolysis_kcal_per_mol": 126.4}